Enthalpies of isomers (computed, isolated molecules, 298.15 K):

C6H12O2 (±0.8 kJ/mol)

isomer: relative enthalpy (kJ/mol)
CO[C@@H]1CC[C@H]1OC: 0.0
CO[C@H]1CC[C@H]1OC: 14.3

C7H14NO2P (±0.9 kJ/mol)

CC(=O)N/C=C\[C@@H](O)P(C)C: 0.0
CC(=O)N/C=C/[C@@H](O)P(C)C: 8.4

C11H12O3 (±1 kJ/mol)

O=C[C@@H]1CO[C@H](/C=C/c2ccoc2)C1: 0.0
O=C[C@@H]1CO[C@@H](/C=C/c2ccoc2)C1: 2.3
O=C[C@@H]1CO[C@@H](/C=C\c2ccoc2)C1: 7.2
O=C[C@@H]1CO[C@H](/C=C\c2ccoc2)C1: 7.6

C14H14BrFO4S (±1.3 kJ/mol)

O=C(O)[C@@]1(S(=O)(=O)c2cccc(Br)c2)C[C@H]2CC[C@@]2(F)C1: 0.0
O=C(O)[C@@]1(S(=O)(=O)c2cccc(Br)c2)C[C@@H]2CC[C@]2(F)C1: 6.2
O=C(O)[C@@]1(S(=O)(=O)c2cccc(Br)c2)C[C@H]2CC[C@]2(F)C1: 83.2
O=C(O)[C@@]1(S(=O)(=O)c2cccc(Br)c2)C[C@@H]2CC[C@@]2(F)C1: 87.3

C9H12O2 (±0.9 kJ/mol)

CC/C=C/OCc1ccco1: 0.0
CC/C=C\OCc1ccco1: 1.7

C8H13FOSi (±0.9 kJ/mol)

C=C/C=C(\C(=O)F)[Si](C)(C)C: 0.0
C=C/C=C(/C(=O)F)[Si](C)(C)C: 1.5

C12H16O2 (±3 kJ/mol)

Cc1ccc(CO/C=C/CCO)cc1: 0.0
CCCO/C=C/c1ccc(OC)cc1: 25.0

C9H14S (±0.8 kJ/mol)

C#C[C@@H]1CCCC[C@H]1SC: 0.0
C#C[C@@H]1CCCC[C@@H]1SC: 0.2